**Computed reaction enthalpies from bond strengths (isolated molecules, 298.15 K, bond dissociation enthalpies in kJ/mol, ±2 kJ/mol)**

C=C(C)CC(O)OC + C → C=C(C)CC(C)(O)OC + [H][H]; broken C-H in C=C(C)CC(O)OC 405.7, C-H in C 438.0; formed C-C in C=C(C)CC(C)(O)OC 372.8, H-H in [H][H] 435.4; ΔH 843.7 - 808.2 = 35.5 kJ/mol

CC#CCC(O)OC + CCl → CO + CC#CCC(Cl)OC; broken O-C in CC#CCC(O)OC 420.8, C-Cl in CCl 349.7; formed O-C in CO 384.1, C-Cl in CC#CCC(Cl)OC 354.6; ΔH 770.5 - 738.7 = 31.8 kJ/mol

CCC(C)(O)OC + S → CS + CCC(O)OC; broken C-C in CCC(C)(O)OC 369.7, S-H in S 380.5; formed C-S in CS 311.1, C-H in CCC(O)OC 404.4; ΔH 750.2 - 715.5 = 34.7 kJ/mol

COC(=O)C(C)(O)OC + O → OO + COC(=O)C(C)OC; broken O-C in COC(=O)C(C)(O)OC 380.7, O-H in O 496.4; formed O-O in OO 209.5, C-H in COC(=O)C(C)OC 362.8; ΔH 877.1 - 572.3 = 304.8 kJ/mol